# Calculated tautomers (isolated molecules, 298.15 K, ±0.03 eV)

tautomer A	tautomer B	ΔH (A to B) (eV)	ΔG (A to B) (eV)
c1ccc(Cc2cnc(C3CC3)cn2)cc1	C1=NC(C2CC2)=CNC1=Cc1ccccc1	0.853	0.844